Calculated conformers (gas phase, atoms numbered as in the SMILES, hydrogens last, from a machine-learned potential, ±0.4 kJ/mol)

**Cc1ccc(COS(C)(=O)=O)cc1**

conformer  shape                                                  relative energy (kJ/mol)
1          C4-C5-C6-O7 106°; C5-C6-O7-S8 -74°; C6-O7-S8-C9 94°    0.00
2          C4-C5-C6-O7 88°; C5-C6-O7-S8 180°; C6-O7-S8-C9 -179°   6.54
3          C4-C5-C6-O7 83°; C5-C6-O7-S8 -176°; C6-O7-S8-C9 -178°  6.61
4          C4-C5-C6-O7 113°; C5-C6-O7-S8 125°; C6-O7-S8-C9 -175°  7.51
5          C4-C5-C6-O7 100°; C5-C6-O7-S8 -72°; C6-O7-S8-C9 -149°  8.67

**C=C(C)CO[N+](=O)[O-]**

conformer  shape                                                  relative energy (kJ/mol)
1          C1-C2-C4-O5 -122°; C2-C4-O5-N6 78°; C4-O5-N6-O7 -171°  0.00
2          C1-C2-C4-O5 120°; C2-C4-O5-N6 175°; C4-O5-N6-O7 1°     0.03
3          C1-C2-C4-O5 8°; C2-C4-O5-N6 78°; C4-O5-N6-O7 9°        0.49
4          C1-C2-C4-O5 0°; C2-C4-O5-N6 -180°; C4-O5-N6-O7 180°    2.90

**CC(=O)NCO[N+](=O)[O-]**

conformer  shape                                                                    relative energy (kJ/mol)
1          C1-C2-N4-C5 -176°; C2-N4-C5-O6 90°; N4-C5-O6-N7 72°; C5-O6-N7-O8 0°      0.00
2          C1-C2-N4-C5 -179°; C2-N4-C5-O6 91°; N4-C5-O6-N7 72°; C5-O6-N7-O8 0°      0.05
3          C1-C2-N4-C5 10°; C2-N4-C5-O6 75°; N4-C5-O6-N7 72°; C5-O6-N7-O8 -177°     8.67
4          C1-C2-N4-C5 173°; C2-N4-C5-O6 -88°; N4-C5-O6-N7 178°; C5-O6-N7-O8 -179°  11.00
5          C1-C2-N4-C5 12°; C2-N4-C5-O6 77°; N4-C5-O6-N7 -180°; C5-O6-N7-O8 179°    16.90

**CC(C)(C)CO[N+](=O)[O-]**

conformer  shape                                                 relative energy (kJ/mol)
1          C1-C2-C5-O6 61°; C2-C5-O6-N7 -180°; C5-O6-N7-O8 180°  0.00
2          C1-C2-C5-O6 59°; C2-C5-O6-N7 98°; C5-O6-N7-O8 6°      3.61

**CCO[N+](=O)[O-]**

conformer  shape                               relative energy (kJ/mol)
1          C1-C2-O3-N4 180°; C2-O3-N4-O5 180°  0.00
2          C1-C2-O3-N4 79°; C2-O3-N4-O5 -176°  1.31

**CN(C)CO[N+](=O)[O-]**

conformer  shape                                                relative energy (kJ/mol)
1          C1-N2-C4-O5 66°; N2-C4-O5-N6 180°; C4-O5-N6-O7 0°    0.00
2          C1-N2-C4-O5 76°; N2-C4-O5-N6 73°; C4-O5-N6-O7 -164°  6.86
3          C1-N2-C4-O5 161°; N2-C4-O5-N6 177°; C4-O5-N6-O7 6°   16.13